**Deprotonation enthalpies, calculated (isolated molecules, 298.15 K, ±0.03 eV)**

**COc1ncncc1C(=O)Nc1ccccc1C(F)(F)F**

| ion formed | atom | deprotonation enthalpy (eV) |
| --- | --- | --- |
| COc1ncncc1C(=O)[N-]c1ccccc1C(F)(F)F | N | 14.717 |

**COc1ncncc1NC(=O)c1cc(C(N)=O)ncc1C(C)=O**

| ion formed | atom | deprotonation enthalpy (eV) |
| --- | --- | --- |
| COc1ncncc1[N-]C(=O)c1cc(C(N)=O)ncc1C(C)=O | N | 14.210 |
| [CH2-]C(=O)c1cnc(C(N)=O)cc1C(=O)Nc1cncnc1OC | C | 14.409 |
| COc1ncncc1NC(=O)c1cc(C([NH-])=O)ncc1C(C)=O | N | 15.195 |